Conformers, calculated (gas phase, atoms numbered as in the SMILES, hydrogens last, ±0.004 eV):

**COC(=O)[C@@]12NC[C@@H](C#CB(O)O)C[C@H]1[C@H](OC)CCC[C@H]2O**

conformer	shape	energy above the lowest (eV)
1	C1-O2-C3-O4 -1°; O2-C3-C5-N6 50°; C10-B11-O12-H31 0°; C10-B11-O13-H32 0°; C15-C16-O17-C18 149°; C3 on C5 axial; C22 on C5 equatorial; C9 on C8 equatorial; C16 on C15 equatorial	0.000
2	C1-O2-C3-O4 -5°; O2-C3-C5-N6 42°; C10-B11-O12-H31 0°; C10-B11-O13-H32 180°; C15-C16-O17-C18 97°; C3 on C5 axial; C22 on C5 equatorial; C9 on C8 equatorial; C16 on C15 equatorial	0.053
3	C1-O2-C3-O4 -4°; O2-C3-C5-N6 45°; C10-B11-O12-H31 0°; C10-B11-O13-H32 180°; C15-C16-O17-C18 151°; C3 on C5 axial; C22 on C5 equatorial; C9 on C8 equatorial; C16 on C15 equatorial	0.068
4	C1-O2-C3-O4 3°; O2-C3-C5-N6 174°; C10-B11-O12-H31 0°; C10-B11-O13-H32 0°; C15-C16-O17-C18 103°; C3 on C5 axial; C22 on C5 equatorial; C9 on C8 equatorial; C16 on C15 equatorial	0.165
5	C1-O2-C3-O4 2°; O2-C3-C5-N6 54°; C10-B11-O12-H31 -180°; C10-B11-O13-H32 -180°; C15-C16-O17-C18 100°; C3 on C5 axial; C22 on C5 equatorial; C9 on C8 equatorial; C16 on C15 equatorial	0.208

**COC(=O)[C@@]12NC[C@H](C#CB(O)O)C[C@@H]1[C@@H](OC)CCC[C@H]2O**

conformer	shape	energy above the lowest (eV)
1	C1-O2-C3-O4 -5°; O2-C3-C5-N6 128°; C10-B11-O12-H31 0°; C10-B11-O13-H32 0°; C15-C16-O17-C18 -75°; C3 on C5 equatorial; C22 on C5 axial; C9 on C8 equatorial; C16 on C15 equatorial; hydrogen bond O23-H···N6 1.99 Å	0.000
2	C1-O2-C3-O4 -2°; O2-C3-C5-N6 47°; C10-B11-O12-H31 180°; C10-B11-O13-H32 -1°; C15-C16-O17-C18 -151°	0.070
3	C1-O2-C3-O4 0°; O2-C3-C5-N6 -146°; C10-B11-O12-H31 -180°; C10-B11-O13-H32 179°; C15-C16-O17-C18 -162°; C3 on C5 axial; C22 on C5 equatorial; C9 on C8 axial; C16 on C15 axial; hydrogen bond O23-H···O4 2.10 Å	0.176
4	C1-O2-C3-O4 -4°; O2-C3-C5-N6 9°; C10-B11-O12-H31 0°; C10-B11-O13-H32 0°; C15-C16-O17-C18 -158°	0.255
5	C1-O2-C3-O4 -4°; O2-C3-C5-N6 10°; C10-B11-O12-H31 -1°; C10-B11-O13-H32 0°; C15-C16-O17-C18 -158°	0.255

**COC(=O)[C@@]12NC[C@H](C#CB(O)O)C[C@@H]1[C@H](OC)CCC[C@H]2O**

conformer	shape	energy above the lowest (eV)
1	C1-O2-C3-O4 1°; O2-C3-C5-N6 148°; C10-B11-O12-H31 0°; C10-B11-O13-H32 0°; C15-C16-O17-C18 66°; C3 on C5 equatorial; C22 on C5 axial; C9 on C8 equatorial; C16 on C15 equatorial; hydrogen bond O23-H···N6 1.97 Å	0.000
2	C1-O2-C3-O4 -1°; O2-C3-C5-N6 -84°; C10-B11-O12-H31 0°; C10-B11-O13-H32 -180°; C15-C16-O17-C18 152°; C3 on C5 equatorial; C22 on C5 axial; C9 on C8 equatorial; C16 on C15 equatorial	0.090
3	C1-O2-C3-O4 4°; O2-C3-C5-N6 -180°; C10-B11-O12-H31 0°; C10-B11-O13-H32 -180°; C15-C16-O17-C18 167°; hydrogen bond N6-H···O4 2.04 Å	0.147
4	C1-O2-C3-O4 -3°; O2-C3-C5-N6 13°; C10-B11-O12-H31 -180°; C10-B11-O13-H32 0°; C15-C16-O17-C18 81°	0.161
5	C1-O2-C3-O4 2°; O2-C3-C5-N6 -168°; C10-B11-O12-H31 -180°; C10-B11-O13-H32 0°; C15-C16-O17-C18 82°	0.195